# Conformers, computed (isolated molecules, atoms numbered as in the SMILES, hydrogens last, from a machine-learned potential, ±0.4 kJ/mol)

## C/C(=C/[C@H]1CO1)c1ccc(C(F)(F)F)cc1

conformer: shape, relative energy (kJ/mol)
- 1: C2-C3-C4-C5 171°; C1-C2-C7-C8 49°; C9-C10-C11-F12 53°, 0.00
- 2: C2-C3-C4-C5 143°; C1-C2-C7-C8 129°; C9-C10-C11-F12 11°, 0.01
- 3: C2-C3-C4-C5 51°; C1-C2-C7-C8 -131°; C9-C10-C11-F12 -79°, 6.56
- 4: C2-C3-C4-C5 -93°; C1-C2-C7-C8 -49°; C9-C10-C11-F12 -26°, 11.33

## C/C(=C\[C@H]1CO1)c1ccc(C(F)(F)F)cc1

- 1: C2-C3-C4-C5 151°; C1-C2-C7-C8 -149°; C9-C10-C11-F12 -168°, 0.00
- 2: C2-C3-C4-C5 -102°; C1-C2-C7-C8 -147°; C9-C10-C11-F12 -172°, 6.56
- 3: C2-C3-C4-C5 -107°; C1-C2-C7-C8 33°; C9-C10-C11-F12 -173°, 6.62